Enthalpies of isomers of C10H12O2S, computed (isolated molecules, 298.15 K, ±2 kJ/mol)

isomer: relative enthalpy (kJ/mol)
- CCOC(=S)COc1ccccc1: 0
- c1cc2c(s1)C[C@@H]1CCO[C@@H]1CO2: 3
- CS(=O)(=O)c1ccc(C2CC2)cc1: 23
- C=C(CO)CO/C=C\c1cccs1: 90